Calculated conformers (gas phase, atoms numbered as in the SMILES, hydrogens last, machine-learned potential, ±0.004 eV)

O=[N+]([O-])c1ccc([C@@H]2C[C@H]2/C=C\CCl)cc1

conformer: shape | relative energy (eV)
- 1: O1-N2-C4-C5 1°; C6-C7-C8-C9 -153°; C9-C10-C11-C12 123°; C11-C12-C13-Cl14 -108° | 0.000
- 2: O1-N2-C4-C5 180°; C6-C7-C8-C9 30°; C9-C10-C11-C12 -150°; C11-C12-C13-Cl14 91° | 0.008
- 3: O1-N2-C4-C5 -177°; C6-C7-C8-C9 136°; C9-C10-C11-C12 -157°; C11-C12-C13-Cl14 -86° | 0.032
- 4: O1-N2-C4-C5 2°; C6-C7-C8-C9 -71°; C9-C10-C11-C12 115°; C11-C12-C13-Cl14 -108° | 0.091
- 5: O1-N2-C4-C5 178°; C6-C7-C8-C9 33°; C9-C10-C11-C12 -65°; C11-C12-C13-Cl14 -109° | 0.095

O=[N+]([O-])c1ccc([C@@H]2C[C@@H]2/C=C/S)cc1

- 1: O1-N2-C4-C5 180°; C6-C7-C8-C9 -36°; C9-C10-C11-C12 148°; C11-C12-S13-H24 -2° | 0.000
- 2: O1-N2-C4-C5 0°; C6-C7-C8-C9 140°; C9-C10-C11-C12 146°; C11-C12-S13-H24 -145° | 0.007
- 3: O1-N2-C4-C5 -178°; C6-C7-C8-C9 15°; C9-C10-C11-C12 34°; C11-C12-S13-H24 2° | 0.010
- 4: O1-N2-C4-C5 -1°; C6-C7-C8-C9 153°; C9-C10-C11-C12 15°; C11-C12-S13-H24 -147° | 0.043

O=[N+]([O-])c1ccc([C@@H]2C[C@@H]2/C=C\S)cc1

- 1: O1-N2-C4-C5 180°; C6-C7-C8-C9 141°; C9-C10-C11-C12 -175°; C11-C12-S13-H24 -175° | 0.000
- 2: O1-N2-C4-C5 1°; C6-C7-C8-C9 -162°; C9-C10-C11-C12 56°; C11-C12-S13-H24 179° | 0.020
- 3: O1-N2-C4-C5 -179°; C6-C7-C8-C9 140°; C9-C10-C11-C12 -172°; C11-C12-S13-H24 6° | 0.022
- 4: O1-N2-C4-C5 -180°; C6-C7-C8-C9 -161°; C9-C10-C11-C12 67°; C11-C12-S13-H24 1° | 0.023

O=[N+]([O-])c1ccc([C@@H]2C[C@H]2/C=C/S)cc1

- 1: O1-N2-C4-C5 -180°; C6-C7-C8-C9 31°; C9-C10-C11-C12 -20°; C11-C12-S13-H24 153° | 0.000
- 2: O1-N2-C4-C5 0°; C6-C7-C8-C9 32°; C9-C10-C11-C12 -23°; C11-C12-S13-H24 -153° | 0.006
- 3: O1-N2-C4-C5 0°; C6-C7-C8-C9 157°; C9-C10-C11-C12 -148°; C11-C12-S13-H24 144° | 0.015
- 4: O1-N2-C4-C5 -3°; C6-C7-C8-C9 136°; C9-C10-C11-C12 -147°; C11-C12-S13-H24 0° | 0.026
- 5: O1-N2-C4-C5 178°; C6-C7-C8-C9 146°; C9-C10-C11-C12 -24°; C11-C12-S13-H24 0° | 0.058

O=[N+]([O-])c1ccc([C@@H]2C[C@H]2/C=C/[SiH3])cc1

- 1: O1-N2-C4-C5 -1°; C6-C7-C8-C9 -151°; C9-C10-C11-C12 -11° | 0.000
- 2: O1-N2-C4-C5 -179°; C6-C7-C8-C9 31°; C9-C10-C11-C12 -17° | 0.002
- 3: O1-N2-C4-C5 -1°; C6-C7-C8-C9 125°; C9-C10-C11-C12 -146° | 0.007
- 4: O1-N2-C4-C5 180°; C6-C7-C8-C9 33°; C9-C10-C11-C12 85° | 0.024
- 5: O1-N2-C4-C5 180°; C6-C7-C8-C9 142°; C9-C10-C11-C12 85° | 0.064

O=[N+]([O-])c1ccc([C@@H]2C[C@H]2/C=C\[SiH3])cc1

- 1: O1-N2-C4-C5 180°; C6-C7-C8-C9 134°; C9-C10-C11-C12 -150° | 0.000
- 2: O1-N2-C4-C5 -1°; C6-C7-C8-C9 -150°; C9-C10-C11-C12 121° | 0.006
- 3: O1-N2-C4-C5 1°; C6-C7-C8-C9 33°; C9-C10-C11-C12 -41° | 0.028
- 4: O1-N2-C4-C5 180°; C6-C7-C8-C9 90°; C9-C10-C11-C12 115° | 0.066
- 5: O1-N2-C4-C5 0°; C6-C7-C8-C9 114°; C9-C10-C11-C12 -44° | 0.093